Bond dissociation enthalpy by substituent, computed (gas phase, 298.15 K, from a machine-learned potential, ±2 kJ/mol)

substituent: molecule | product | bond dissociation enthalpy (kJ/mol)
H: benzonitrile (N#Cc1ccccc1) | N#Cc1[c]cccc1 + [H] | 479.2
aminomethyl: N#Cc1cccc(CN)c1 | N#Cc1[c]ccc(CN)c1 + [H] | 479.7
methoxycarbonyl: COC(=O)c1cccc(C#N)c1 | COC(=O)c1cc[c]c(C#N)c1 + [H] | 479.9
acetyl: CC(=O)c1cccc(C#N)c1 | CC(=O)c1cc[c]c(C#N)c1 + [H] | 480.0
carboxy: N#Cc1cccc(C(=O)O)c1 | N#Cc1[c]ccc(C(=O)O)c1 + [H] | 480.1
benzyl: N#Cc1cccc(Cc2ccccc2)c1 | N#Cc1[c]ccc(Cc2ccccc2)c1 + [H] | 480.1
ethyl: CCc1cccc(C#N)c1 | CCc1cc[c]c(C#N)c1 + [H] | 480.1
isopropyl: CC(C)c1cccc(C#N)c1 | CC(C)c1cc[c]c(C#N)c1 + [H] | 480.1
formyl: N#Cc1cccc(C=O)c1 | N#Cc1[c]ccc(C=O)c1 + [H] | 480.1
carbamoyl: N#Cc1cccc(C(N)=O)c1 | N#Cc1[c]ccc(C(N)=O)c1 + [H] | 480.2
hydroxymethyl: N#Cc1cccc(CO)c1 | N#Cc1[c]ccc(CO)c1 + [H] | 480.3
tert-butyl: CC(C)(C)c1cccc(C#N)c1 | CC(C)(C)c1cc[c]c(C#N)c1 + [H] | 480.3
methyl: Cc1cccc(C#N)c1 | Cc1cc[c]c(C#N)c1 + [H] | 480.3
phenyl: N#Cc1cccc(-c2ccccc2)c1 | N#Cc1[c]ccc(-c2ccccc2)c1 + [H] | 480.5
ethynyl: C#Cc1cccc(C#N)c1 | C#Cc1cc[c]c(C#N)c1 + [H] | 480.7
vinyl: C=Cc1cccc(C#N)c1 | C=Cc1cc[c]c(C#N)c1 + [H] | 480.8
methylsulfonyl: CS(=O)(=O)c1cccc(C#N)c1 | CS(=O)(=O)c1cc[c]c(C#N)c1 + [H] | 480.8
cyclopropyl: N#Cc1cccc(C2CC2)c1 | N#Cc1[c]ccc(C2CC2)c1 + [H] | 480.9
trifluoromethyl: N#Cc1cccc(C(F)(F)F)c1 | N#Cc1[c]ccc(C(F)(F)F)c1 + [H] | 481.2
cyano: N#Cc1cccc(C#N)c1 | N#Cc1[c]ccc(C#N)c1 + [H] | 481.5
acetoxy: CC(=O)Oc1cccc(C#N)c1 | CC(=O)Oc1cc[c]c(C#N)c1 + [H] | 482.1
bromo: N#Cc1cccc(Br)c1 | N#Cc1[c]ccc(Br)c1 + [H] | 482.1
nitro: N#Cc1cccc([N+](=O)[O-])c1 | N#Cc1[c]ccc([N+](=O)[O-])c1 + [H] | 482.2
methylthio: CSc1cccc(C#N)c1 | CSc1cc[c]c(C#N)c1 + [H] | 482.2
mercapto: N#Cc1cccc(S)c1 | N#Cc1[c]ccc(S)c1 + [H] | 482.3
chloro: N#Cc1cccc(Cl)c1 | N#Cc1[c]ccc(Cl)c1 + [H] | 482.4
acetamido: CC(=O)Nc1cccc(C#N)c1 | CC(=O)Nc1cc[c]c(C#N)c1 + [H] | 482.4
methoxy: COc1cccc(C#N)c1 | COc1cc[c]c(C#N)c1 + [H] | 483.1
amino: N#Cc1cccc(N)c1 | N#Cc1[c]ccc(N)c1 + [H] | 483.4
fluoro: N#Cc1cccc(F)c1 | N#Cc1[c]ccc(F)c1 + [H] | 483.4
hydroxy: N#Cc1cccc(O)c1 | N#Cc1[c]ccc(O)c1 + [H] | 483.5
dimethylamino: CN(C)c1cccc(C#N)c1 | CN(C)c1cc[c]c(C#N)c1 + [H] | 483.7

cyclopropyl: NCC(NC(=O)c1ccccc1)C1CC1 | NCC(N[C]=O)C1CC1 + [c]1ccccc1 | 422.6
vinyl: C=CC(CN)NC(=O)c1ccccc1 | C=CC(CN)N[C]=O + [c]1ccccc1 | 422.8
tert-butyl: CC(C)(C)C(CN)NC(=O)c1ccccc1 | CC(C)(C)C(CN)N[C]=O + [c]1ccccc1 | 422.8
H: NCCNC(=O)c1ccccc1 | NCCN[C]=O + [c]1ccccc1 | 422.9
methyl: CC(CN)NC(=O)c1ccccc1 | CC(CN)N[C]=O + [c]1ccccc1 | 423.1
ethyl: CCC(CN)NC(=O)c1ccccc1 | CCC(CN)N[C]=O + [c]1ccccc1 | 423.1
methoxy: COC(CN)NC(=O)c1ccccc1 | COC(CN)N[C]=O + [c]1ccccc1 | 423.2
dimethylamino: CN(C)C(CN)NC(=O)c1ccccc1 | CN(C)C(CN)N[C]=O + [c]1ccccc1 | 423.3
aminomethyl: NCC(CN)NC(=O)c1ccccc1 | NCC(CN)N[C]=O + [c]1ccccc1 | 423.4
ethynyl: C#CC(CN)NC(=O)c1ccccc1 | C#CC(CN)N[C]=O + [c]1ccccc1 | 423.5
amino: NCC(N)NC(=O)c1ccccc1 | NCC(N)N[C]=O + [c]1ccccc1 | 423.5
methylthio: CSC(CN)NC(=O)c1ccccc1 | CSC(CN)N[C]=O + [c]1ccccc1 | 423.6
acetamido: CC(=O)NC(CN)NC(=O)c1ccccc1 | CC(=O)NC(CN)N[C]=O + [c]1ccccc1 | 424.0
phenyl: NCC(NC(=O)c1ccccc1)c1ccccc1 | NCC(N[C]=O)c1ccccc1 + [c]1ccccc1 | 424.0
hydroxymethyl: NCC(CO)NC(=O)c1ccccc1 | NCC(CO)N[C]=O + [c]1ccccc1 | 424.1
acetoxy: CC(=O)OC(CN)NC(=O)c1ccccc1 | CC(=O)OC(CN)N[C]=O + [c]1ccccc1 | 425.9
fluoro: NCC(F)NC(=O)c1ccccc1 | NCC(F)N[C]=O + [c]1ccccc1 | 426.1
acetyl: CC(=O)C(CN)NC(=O)c1ccccc1 | CC(=O)C(CN)N[C]=O + [c]1ccccc1 | 426.7
methoxycarbonyl: COC(=O)C(CN)NC(=O)c1ccccc1 | COC(=O)C(CN)N[C]=O + [c]1ccccc1 | 426.8
formyl: NCC(C=O)NC(=O)c1ccccc1 | NCC(C=O)N[C]=O + [c]1ccccc1 | 427.3
isopropyl: CC(C)C(CN)NC(=O)c1ccccc1 | CC(C)C(CN)N[C]=O + [c]1ccccc1 | 427.9
chloro: NCC(Cl)NC(=O)c1ccccc1 | NCC(Cl)N[C]=O + [c]1ccccc1 | 427.9
trifluoromethyl: NCC(NC(=O)c1ccccc1)C(F)(F)F | NCC(N[C]=O)C(F)(F)F + [c]1ccccc1 | 428.1
cyano: N#CC(CN)NC(=O)c1ccccc1 | N#CC(CN)N[C]=O + [c]1ccccc1 | 428.2
bromo: NCC(Br)NC(=O)c1ccccc1 | NCC(Br)N[C]=O + [c]1ccccc1 | 429.2
mercapto: NCC(S)NC(=O)c1ccccc1 | NCC(S)N[C]=O + [c]1ccccc1 | 429.7
hydroxy: NCC(O)NC(=O)c1ccccc1 | NCC(O)N[C]=O + [c]1ccccc1 | 431.3
methylsulfonyl: CS(=O)(=O)C(CN)NC(=O)c1ccccc1 | CS(=O)(=O)C(CN)N[C]=O + [c]1ccccc1 | 432.0
carbamoyl: NCC(NC(=O)c1ccccc1)C(N)=O | NCC(N[C]=O)C(N)=O + [c]1ccccc1 | 432.9
nitro: NCC(NC(=O)c1ccccc1)[N+](=O)[O-] | NCC(N[C]=O)[N+](=O)[O-] + [c]1ccccc1 | 433.9
carboxy: NCC(NC(=O)c1ccccc1)C(=O)O | NCC(N[C]=O)C(=O)O + [c]1ccccc1 | 441.0

vinyl: C=Cc1ccc(OP(=O)(OC)OC)cc1 | C=Cc1[c]cc(OP(=O)(OC)OC)cc1 + [H] | 469.7
methylthio: COP(=O)(OC)Oc1ccc(SC)cc1 | COP(=O)(OC)Oc1c[c]c(SC)cc1 + [H] | 470.0
H: dimethoxyphosphoryloxybenzene (COP(=O)(OC)Oc1ccccc1) | COP(=O)(OC)Oc1c[c]ccc1 + [H] | 472.0
formyl: COP(=O)(OC)Oc1ccc(C=O)cc1 | COP(=O)(OC)Oc1c[c]c(C=O)cc1 + [H] | 474.3
acetamido: COP(=O)(OC)Oc1ccc(NC(C)=O)cc1 | COP(=O)(OC)Oc1c[c]c(NC(C)=O)cc1 + [H] | 474.4
hydroxy: COP(=O)(OC)Oc1ccc(O)cc1 | COP(=O)(OC)Oc1c[c]c(O)cc1 + [H] | 475.5
ethynyl: C#Cc1ccc(OP(=O)(OC)OC)cc1 | C#Cc1[c]cc(OP(=O)(OC)OC)cc1 + [H] | 477.1